# Deprotonation enthalpies (calculated, gas phase, 298.15 K, ±0.02 eV)

## CC(=O)OC1=NNCC1

ion formed	atom	deprotonation enthalpy (eV)
[CH2-]C(=O)OC1=NNCC1	C	15.598
CC(=O)OC1=N[N-]CC1	N	15.894

## CC(C)(C)C1=NNCC1

ion formed	atom	deprotonation enthalpy (eV)
CC(C)(C)C1=N[N-]CC1	N	16.253

## COC(=O)C1=NNCC1

ion formed	atom	deprotonation enthalpy (eV)
COC(=O)C1=N[N-]CC1	N	15.258

## COCC1=NNCC1

ion formed	atom	deprotonation enthalpy (eV)
COCC1=N[N-]CC1	N	15.988

## CP(C)C1=NNCC1

ion formed	atom	deprotonation enthalpy (eV)
CP(C)C1=N[N-]CC1	N	15.850

## CS(=O)(=O)C1=NNCC1

ion formed	atom	deprotonation enthalpy (eV)
CS(=O)(=O)C1=N[N-]CC1	N	15.030
[CH2-]S(=O)(=O)C1=NNCC1	C	15.736

## FC1=NNCC1

ion formed	atom	deprotonation enthalpy (eV)
FC1=N[N-]CC1	N	16.130

## FCC1=NNCC1

ion formed	atom	deprotonation enthalpy (eV)
FCC1=N[N-]CC1	N	15.827

## N#CCC1=NNCC1

ion formed	atom	deprotonation enthalpy (eV)
N#C[CH-]C1=NNCC1	C	15.174
N#CCC1=N[N-]CC1	N	15.750

## NCC1=NNCC1

ion formed	atom	deprotonation enthalpy (eV)
NCC1=N[N-]CC1	N	16.177
[NH-]CC1=NNCC1	N	16.896

## O=[N+]([O-])C1=NNCC1

ion formed	atom	deprotonation enthalpy (eV)
O=[N+]([O-])C1=N[N-]CC1	N	14.633